# Reaction enthalpies from bond strengths, calculated (isolated molecules, 298.15 K, bond dissociation enthalpies in kJ/mol, from a machine-learned potential, ±1.9 kJ/mol)

NCOC(F)(F)F + N -> NOC(F)(F)F + CN; broken O-C in NCOC(F)(F)F 407.4, N-H in N 448.6; formed O-N in NOC(F)(F)F 278.8, C-H in CN 387.8; ΔH 856.0 - 666.6 = 189.4 kJ/mol